Reaction energies, computed (isolated molecules, 298.15 K, ±3 kJ/mol)

reaction,type,ΔH (kJ/mol)
C1CCSCSC1 + chlorine (ClCl) ⇌ ClC1CCSCSC1 + hydrogen chloride (Cl),chlorination of a saturated carbon,-133
C#CC=CN + hydrogen chloride (Cl) ⇌ C#CCC(N)Cl,addition of hydrogen chloride to the C=C bond,-40
C=CCOCC=CCc1ccccc1 + hydrogen bromide (Br) ⇌ CC(Br)COCC=CCc1ccccc1,addition of hydrogen bromide to the C=C bond,-84
CC1CC([N+](=O)[O-])CCC1N(C)C + 3 hydrogen ([H][H]) ⇌ CC1CC(N)CCC1N(C)C + 2 water (O),reduction of the nitro group with hydrogen,-428